## Conformers (calculated, isolated molecules, atoms numbered as in the SMILES, hydrogens last, ±0.4 kJ/mol)

### C(=CCc1ccco1)=Cc1ccncc1

conformer: shape | energy above the lowest (kJ/mol)
- 1: C1-C2-C3-C4 -115°; C2-C3-C4-C5 110°; C1-C9-C10-C11 179° | 0.00
- 2: C1-C2-C3-C4 -113°; C2-C3-C4-C5 113°; C1-C9-C10-C11 -3° | 0.04
- 3: C1-C2-C3-C4 -121°; C2-C3-C4-C5 114°; C1-C9-C10-C11 -1° | 1.52

### C(=CCc1cccs1)=Cc1ccccc1

- 1: C1-C2-C3-C4 -119°; C2-C3-C4-C5 -119°; C1-C9-C10-C11 0° | 0.00
- 2: C1-C2-C3-C4 117°; C2-C3-C4-C5 126°; C1-C9-C10-C11 -3° | 2.46
- 3: C1-C2-C3-C4 105°; C2-C3-C4-C5 -87°; C1-C9-C10-C11 1° | 2.49
- 4: C1-C2-C3-C4 107°; C2-C3-C4-C5 -89°; C1-C9-C10-C11 5° | 2.51
- 5: C1-C2-C3-C4 -32°; C2-C3-C4-C5 83°; C1-C9-C10-C11 169° | 3.92

### C(=CCc1cccs1)=Cc1cccs1

- 1: C1-C2-C3-C4 115°; C2-C3-C4-C5 -82°; C1-C9-C10-C11 -179° | 0.00
- 2: C1-C2-C3-C4 122°; C2-C3-C4-C5 124°; C1-C9-C10-C11 0° | 3.83
- 3: C1-C2-C3-C4 117°; C2-C3-C4-C5 124°; C1-C9-C10-C11 -4° | 3.85
- 4: C1-C2-C3-C4 -109°; C2-C3-C4-C5 88°; C1-C9-C10-C11 -5° | 4.02

### C=C(C)C=C=CC

- 1: C1-C2-C4-C5 180° | 0.00
- 2: C1-C2-C4-C5 3° | 12.42
- 3: C1-C2-C4-C5 -11° | 12.44

17
C=C(C)C=C=CC conformer 1, 0.00 kJ/mol
C 0.0928 -1.4470 2.5524
C 0.3017 -0.7961 1.4001
C 1.4810 0.1031 1.1890
C -0.6444 -0.9510 0.2901
C -0.5187 -0.3504 -0.8737
C -0.3943 0.2560 -2.0251
C -0.9744 1.6067 -2.3381
H 0.7757 -1.3471 3.3838
H -0.7666 -2.0903 2.6825
H 1.1543 1.1187 0.9624
H 2.0748 -0.2355 0.3396
H 2.1130 0.1270 2.0735
H -1.4935 -1.6062 0.4525
H 0.1601 -0.2436 -2.8130
H -0.1897 2.3015 -2.6374
H -1.6812 1.5375 -3.1649
H -1.4905 2.0167 -1.4738

17
C=C(C)C=C=CC conformer 2, 12.42 kJ/mol
C 1.1737 0.0391 1.5793
C -0.0477 0.5517 1.3931
C -0.8884 1.0470 2.5328
C -0.6687 0.6753 0.0575
C -0.1346 0.2620 -1.0695
C 0.4123 -0.1684 -2.1756
C 0.2157 -1.5499 -2.7340
H 1.5952 -0.0393 2.5709
H 1.7691 -0.3075 0.7458
H -1.8355 0.5069 2.5763
H -0.3759 0.9234 3.4837
H -1.1279 2.1036 2.4027
H -1.6448 1.1475 0.0172
H 1.0476 0.5124 -2.7332
H -0.4310 -2.1396 -2.0897
H 1.1725 -2.0627 -2.8306
H -0.2316 -1.5015 -3.7267

17
C=C(C)C=C=CC conformer 3, 12.44 kJ/mol
C 0.7894 -1.7083 -0.4605
C 1.0294 -0.9137 0.5883
C 1.9626 -1.3089 1.6945
C 0.3947 0.4113 0.7487
C -0.2912 1.0425 -0.1770
C -0.9758 1.6553 -1.1066
C -2.4574 1.4988 -1.3045
H 1.2769 -2.6684 -0.5499
H 0.1036 -1.4125 -1.2425
H 1.4371 -1.3291 2.6509
H 2.3917 -2.2920 1.5162
H 2.7750 -0.5871 1.7908
H 0.5205 0.8970 1.7109
H -0.4474 2.3238 -1.7787
H -2.8707 0.7897 -0.5916
H -2.6743 1.1460 -2.3127
H -2.9640 2.4554 -1.1762